Conformers (computed, isolated molecules, atoms numbered as in the SMILES, hydrogens last, from a machine-learned potential, ±0.4 kJ/mol)

**NC/C=C/c1cccc(N)c1**

conformer,shape,energy above the lowest (kJ/mol)
1,H12-N1-C2-C3 178°; N1-C2-C3-C4 124°; C3-C4-C5-C6 171°; C8-C9-N10-H21 -28°,0.0
2,H12-N1-C2-C3 -176°; N1-C2-C3-C4 -123°; C3-C4-C5-C6 1°; C8-C9-N10-H21 -156°,0.5
3,H12-N1-C2-C3 -53°; N1-C2-C3-C4 117°; C3-C4-C5-C6 169°; C8-C9-N10-H21 157°,0.5
4,H12-N1-C2-C3 65°; N1-C2-C3-C4 118°; C3-C4-C5-C6 -9°; C8-C9-N10-H21 27°,0.6

**NC/C=C\c1cccc(N)c1**

conformer,shape,energy above the lowest (kJ/mol)
1,H12-N1-C2-C3 -66°; N1-C2-C3-C4 141°; C3-C4-C5-C6 -144°; C8-C9-N10-H21 27°,0.0
2,H12-N1-C2-C3 -69°; N1-C2-C3-C4 -105°; C3-C4-C5-C6 -142°; C8-C9-N10-H21 155°,1.0
3,H12-N1-C2-C3 -52°; N1-C2-C3-C4 109°; C3-C4-C5-C6 -42°; C8-C9-N10-H21 26°,1.7
4,H12-N1-C2-C3 -179°; N1-C2-C3-C4 -115°; C3-C4-C5-C6 43°; C8-C9-N10-H21 -156°,1.8
5,H12-N1-C2-C3 -180°; N1-C2-C3-C4 116°; C3-C4-C5-C6 137°; C8-C9-N10-H21 156°,2.0

**C#CCC=C=CCC(=C)C**

conformer,shape,energy above the lowest (kJ/mol)
1,C2-C3-C4-C5 124°; C5-C6-C7-C8 118°; C6-C7-C8-C9 114°,0.0
2,C2-C3-C4-C5 123°; C5-C6-C7-C8 116°; C6-C7-C8-C9 111°,0.7
3,C2-C3-C4-C5 -121°; C5-C6-C7-C8 116°; C6-C7-C8-C9 -8°,1.4
4,C2-C3-C4-C5 -122°; C5-C6-C7-C8 117°; C6-C7-C8-C9 -9°,1.5
5,C2-C3-C4-C5 124°; C5-C6-C7-C8 116°; C6-C7-C8-C9 -9°,1.8